Deprotonation enthalpies of C=Cc1ccc(C(C)=O)nc1, calculated (gas phase, 298.15 K, ±0.5 kcal/mol)

ion formed	atom	deprotonation enthalpy (kcal/mol)
C=Cc1ccc(C([CH2-])=O)nc1	C	361.1